# Computed vibrations (gas phase, harmonic)

## CO/C(CC(C)(C)C)=N/CBr, C8H16BrNO

Harmonic vibrations (cm^-1): 24, 45, 88, 98, 116, 195, 218, 224, 240, 268, 287, 303, 311, 335, 375, 389, 419, 437, 493, 610, 634, 698, 785, 837, 902, 933, 950, 954, 963, 965, 1033, 1057, 1084, 1131, 1183, 1184, 1217, 1235, 1244, 1276, 1279, 1310, 1351, 1369, 1404, 1408, 1433, 1477, 1484, 1488, 1491, 1492, 1492, 1508, 1511, 1513, 1523, 1527, 1696, 3022, 3026, 3034, 3055, 3060, 3096, 3100, 3102, 3103, 3103, 3109, 3112, 3128, 3142, 3172, 3177
Zero-point energy: 616.3 kJ/mol
Entropy at 298.15 K (vibrations below 60 cm^-1 counted as 60): 484.6 J/(mol K)
Rotational constants (GHz): 1.024, 0.451, 0.355

## CO/C(CC(C)(C)C)=N\CBr, C8H16BrNO

Harmonic vibrations (cm^-1): 23, 44, 58, 106, 131, 179, 208, 230, 242, 266, 286, 307, 317, 328, 375, 394, 419, 448, 481, 597, 663, 699, 782, 820, 902, 932, 947, 954, 957, 966, 1052, 1054, 1096, 1128, 1161, 1179, 1212, 1239, 1243, 1272, 1273, 1297, 1327, 1368, 1403, 1409, 1434, 1482, 1483, 1488, 1490, 1495, 1502, 1509, 1512, 1514, 1523, 1525, 1699, 3021, 3024, 3032, 3048, 3066, 3094, 3096, 3100, 3102, 3105, 3108, 3117, 3131, 3134, 3163, 3183
Zero-point energy: 615.8 kJ/mol
Entropy at 298.15 K (vibrations below 60 cm^-1 counted as 60): 485.8 J/(mol K)
Rotational constants (GHz): 1.199, 0.441, 0.389

## CO/C(CC(C)(C)C)=N/CC#N, C9H16N2O

Harmonic vibrations (cm^-1): 35, 41, 90, 102, 117, 198, 216, 218, 244, 266, 291, 302, 312, 317, 343, 363, 390, 409, 434, 471, 555, 640, 712, 785, 838, 901, 923, 938, 954, 957, 965, 1017, 1032, 1056, 1085, 1108, 1184, 1185, 1228, 1243, 1266, 1278, 1309, 1349, 1361, 1371, 1403, 1408, 1434, 1477, 1484, 1488, 1491, 1492, 1493, 1504, 1508, 1513, 1519, 1524, 1712, 2293, 3021, 3026, 3034, 3056, 3059, 3061, 3097, 3102, 3103, 3104, 3108, 3110, 3112, 3125, 3139, 3172
Zero-point energy: 637.4 kJ/mol
Entropy at 298.15 K (vibrations below 60 cm^-1 counted as 60): 483.7 J/(mol K)
Rotational constants (GHz): 1.054, 0.720, 0.514

## CO/C(CC(C)(C)C)=N\CC(C)C, C11H23NO

Harmonic vibrations (cm^-1): 26, 36, 52, 83, 113, 133, 143, 212, 223, 228, 232, 250, 259, 274, 285, 292, 310, 345, 371, 390, 411, 418, 422, 456, 516, 624, 699, 779, 825, 852, 896, 911, 930, 934, 953, 956, 964, 969, 987, 1044, 1053, 1090, 1126, 1152, 1158, 1177, 1179, 1210, 1214, 1239, 1274, 1277, 1284, 1323, 1328, 1366, 1374, 1399, 1402, 1405, 1407, 1418, 1432, 1473, 1481, 1482, 1486, 1489, 1494, 1496, 1498, 1509, 1509, 1511, 1513, 1520, 1522, 1524, 1726, 2992, 3021, 3021, 3023, 3024, 3028, 3032, 3041, 3043, 3062, 3092, 3095, 3098, 3099, 3101, 3104, 3107, 3108, 3112, 3121, 3122, 3127, 3152
Zero-point energy: 861.6 kJ/mol
Entropy at 298.15 K (vibrations below 60 cm^-1 counted as 60): 532.9 J/(mol K)
Rotational constants (GHz): 1.176, 0.425, 0.345